# Bond lengths and angles, computed (gas phase, atoms numbered as in the SMILES, hydrogens last)

## C#C[C@H]1C=C(C2CCC2)C1

bond: length (Å)
C1#C2: 1.206
C2-C3: 1.455
C3-C4: 1.520
C4=C5: 1.341
C5-C6: 1.476
C6-C7: 1.551
C7-C8: 1.543
C8-C9: 1.543
C5-C10: 1.518
C10-C3: 1.571
C9-C6: 1.552
C1-H11: 1.061
C3-H12: 1.091
C4-H13: 1.081
C6-H14: 1.091
C7-H15: 1.090
C7-H16: 1.087
C8-H17: 1.089
C8-H18: 1.087
C9-H19: 1.087
C9-H20: 1.090
C10-H21: 1.090
C10-H22: 1.089

angle: value (degrees)
C1-C2-C3: 178.9
C2-C3-C4: 116.8
C2-C3-C10: 116.0
C4-C3-C10: 85.4
C3-C4-C5: 94.5
C4-C5-C6: 135.1
C4-C5-C10: 94.1
C6-C5-C10: 130.7
C5-C6-C7: 119.0
C5-C6-C9: 118.6
C7-C6-C9: 87.3
C6-C7-C8: 88.4
C7-C8-C9: 87.9
C8-C9-C6: 88.3

## C#C[C@H]1C=C([C@H]2CO2)C1

bond: length (Å)
C1#C2: 1.206
C2-C3: 1.455
C3-C4: 1.520
C4=C5: 1.340
C5-C6: 1.464
C6-C7: 1.466
C7-O8: 1.425
C5-C9: 1.513
C9-C3: 1.572
O8-C6: 1.437
C1-H10: 1.061
C3-H11: 1.090
C4-H12: 1.080
C6-H13: 1.084
C7-H14: 1.083
C7-H15: 1.082
C9-H16: 1.088
C9-H17: 1.088

angle: value (degrees)
C1-C2-C3: 179.0
C2-C3-C4: 116.8
C2-C3-C9: 116.1
C4-C3-C9: 85.6
C3-C4-C5: 94.1
C4-C5-C6: 134.1
C4-C5-C9: 94.7
C6-C5-C9: 131.2
C5-C6-C7: 120.7
C5-C6-O8: 115.6
C7-C6-O8: 58.8
C6-C7-O8: 59.6
C7-O8-C6: 61.6
C5-C9-C3: 85.6

## C#C[C@H]1C=C([C@@H]2CO2)C1

bond: length (Å)
C1#C2: 1.206
C2-C3: 1.455
C3-C4: 1.521
C4=C5: 1.339
C5-C6: 1.468
C6-C7: 1.469
C7-O8: 1.427
C5-C9: 1.514
C9-C3: 1.571
O8-C6: 1.427
C1-H10: 1.061
C3-H11: 1.090
C4-H12: 1.079
C6-H13: 1.085
C7-H14: 1.082
C7-H15: 1.082
C9-H16: 1.090
C9-H17: 1.088

angle: value (degrees)
C1-C2-C3: 178.8
C2-C3-C4: 116.6
C2-C3-C9: 116.0
C4-C3-C9: 85.7
C3-C4-C5: 94.0
C4-C5-C6: 133.5
C4-C5-C9: 94.8
C6-C5-C9: 131.7
C5-C6-C7: 120.7
C5-C6-O8: 115.8
C7-C6-O8: 59.0
C6-C7-O8: 59.0
C7-O8-C6: 62.0
C5-C9-C3: 85.5

## C#C[C@H]1C=C(CCl)C1

bond: length (Å)
C1#C2: 1.206
C2-C3: 1.455
C3-C4: 1.521
C4=C5: 1.340
C5-C6: 1.478
C6-Cl7: 1.796
C5-C8: 1.512
C8-C3: 1.572
C1-H9: 1.061
C3-H10: 1.090
C4-H11: 1.080
C6-H12: 1.087
C6-H13: 1.086
C8-H14: 1.089
C8-H15: 1.088

angle: value (degrees)
C1-C2-C3: 179.1
C2-C3-C4: 116.8
C2-C3-C8: 116.2
C4-C3-C8: 85.6
C3-C4-C5: 94.0
C4-C5-C6: 133.6
C4-C5-C8: 94.8
C6-C5-C8: 131.6
C5-C6-Cl7: 110.4
C5-C8-C3: 85.6

## C#C[C@H]1C=C(N(C)C)C1

bond: length (Å)
C1#C2: 1.207
C2-C3: 1.457
C3-C4: 1.521
C4=C5: 1.349
C5-N6: 1.372
N6-C7: 1.450
N6-C8: 1.447
C5-C9: 1.509
C9-C3: 1.570
C1-H10: 1.061
C3-H11: 1.091
C4-H12: 1.079
C7-H13: 1.088
C7-H14: 1.087
C7-H15: 1.097
C8-H16: 1.097
C8-H17: 1.088
C8-H18: 1.088
C9-H19: 1.090
C9-H20: 1.089

angle: value (degrees)
C1-C2-C3: 179.4
C2-C3-C4: 117.1
C2-C3-C9: 115.8
C4-C3-C9: 86.2
C3-C4-C5: 93.3
C4-C5-N6: 135.3
C4-C5-C9: 95.1
N6-C5-C9: 129.4
C5-N6-C7: 116.2
C5-N6-C8: 114.6
C7-N6-C8: 114.4
C5-C9-C3: 85.4

## C#C[C@H]1C=C(Oc2ccccc2)C1

bond: length (Å)
C1#C2: 1.206
C2-C3: 1.456
C3-C4: 1.525
C4=C5: 1.340
C5-O6: 1.348
O6-C7: 1.388
C7:C8: 1.385
C8:C9: 1.391
C9:C10: 1.390
C10:C11: 1.392
C11:C12: 1.390
C5-C13: 1.497
C13-C3: 1.573
C12:C7: 1.388
C1-H14: 1.061
C3-H15: 1.090
C4-H16: 1.077
C8-H17: 1.080
C9-H18: 1.080
C10-H19: 1.080
C11-H20: 1.081
C12-H21: 1.080
C13-H22: 1.089
C13-H23: 1.088

angle: value (degrees)
C1-C2-C3: 179.1
C2-C3-C4: 116.4
C2-C3-C13: 115.5
C4-C3-C13: 86.7
C3-C4-C5: 91.9
C4-C5-O6: 136.8
C4-C5-C13: 97.0
O6-C5-C13: 126.2
C5-O6-C7: 115.1
O6-C7-C8: 118.1
O6-C7-C12: 120.4
C8-C7-C12: 121.5
C7-C8-C9: 119.1
C8-C9-C10: 120.3